Computed electron affinities of radicals (isolated molecules, 298.15 K, ±0.02 eV)

| radical | anion | electron affinity (eV) |
| --- | --- | --- |
| CN(C)C1CCC[C](S(C)(=O)=O)O1 | CN(C)C1CCC[C-](S(C)(=O)=O)O1 | 1.617 |
| [CH2]S(=O)(=O)C1CCCC(N(C)C)O1 | [CH2-]S(=O)(=O)C1CCCC(N(C)C)O1 | 2.269 |
| CN(C)C1CCCC([S])O1 | CN(C)C1CCCC([S-])O1 | 2.358 |
| COC(=O)C1CCC[C](C#N)O1 | COC(=O)C1CCC[C-](C#N)O1 | 1.400 |
| [CH2]C(=O)C1CCCC(C(=O)OC)O1 | [CH2-]C(=O)C1CCCC(C(=O)OC)O1 | 2.063 |